## Bond strengths, calculated (gas phase, 298.15 K, ±0.02 eV)

### COCCN=CC(C)=O

bond	radicals formed	bond dissociation enthalpy (eV)
C-H	COCCN=[C]C(C)=O + hydrogen atom, [H]	4.220
C-H	[CH2]OCCN=CC(C)=O + hydrogen atom, [H]	4.183
C-H	[CH2]C(=O)C=NCCOC + hydrogen atom, [H]	4.154
C-H	CO[CH]CN=CC(C)=O + hydrogen atom, [H]	4.132
C-C	COCCN=C[C]=O + methyl radical, [CH3]	3.834
C-O	methoxy radical, C[O] + [CH2]CN=CC(C)=O	3.756
C-O	methyl radical, [CH3] + CC(=O)C=NCC[O]	3.653
C-C	[CH]=NCCOC + acetyl radical, C[C]=O	3.635
C-H	COC[CH]N=CC(C)=O + hydrogen atom, [H]	3.627
C-N	[CH2]COC + CC(=O)C=[N]	3.341
C-C	[CH2]OC + [CH2]N=CC(C)=O	3.123

### COCCN=C[SiH3]

bond	radicals formed	bond dissociation enthalpy (eV)
C-H	[CH2]OCCN=C[SiH3] + hydrogen atom, [H]	4.173
C-H	CO[CH]CN=C[SiH3] + hydrogen atom, [H]	4.129
Si-H	COCCN=C[SiH2] + hydrogen atom, [H]	3.905
C-H	COCCN=[C][SiH3] + hydrogen atom, [H]	3.895
C-O	methoxy radical, C[O] + [CH2]CN=C[SiH3]	3.749
C-H	COC[CH]N=C[SiH3] + hydrogen atom, [H]	3.709
C-O	methyl radical, [CH3] + [O]CCN=C[SiH3]	3.637
C-Si	[CH]=NCCOC + [SiH3]	3.536
C-C	[CH2]OC + [CH2]N=C[SiH3]	3.190
C-N	[CH2]COC + [N]=C[SiH3]	3.050

### COCN=CC(N)=O

bond	radicals formed	bond dissociation enthalpy (eV)
N-H	COCN=CC([NH])=O + hydrogen atom, [H]	5.030
C-N	COCN=C[C]=O + amino radical, [NH2]	4.507
C-H	COCN=[C]C(N)=O + hydrogen atom, [H]	4.432
C-H	[CH2]OCN=CC(N)=O + hydrogen atom, [H]	4.190
C-C	[CH]=NCOC + N[C]=O	3.862
C-O	methyl radical, [CH3] + NC(=O)C=NC[O]	3.617
C-N	[CH2]OC + [N]=CC(N)=O	3.316
C-H	CO[CH]N=CC(N)=O + hydrogen atom, [H]	3.237
C-O	methoxy radical, C[O] + [CH2]N=CC(N)=O	3.212

### COCN=CC1CCC1

bond	radicals formed	bond dissociation enthalpy (eV)
C-H	COCN=CC1[CH]CC1 + hydrogen atom, [H]	4.364
C-H	COCN=CC1C[CH]C1 + hydrogen atom, [H]	4.342
C-H	[CH2]OCN=CC1CCC1 + hydrogen atom, [H]	4.195
C-H	COCN=[C]C1CCC1 + hydrogen atom, [H]	4.175
C-C	[CH]=NCOC + [CH]1CCC1	3.958
C-H	COCN=C[C]1CCC1 + hydrogen atom, [H]	3.753
C-O	methyl radical, [CH3] + [O]CN=CC1CCC1	3.547
C-H	CO[CH]N=CC1CCC1 + hydrogen atom, [H]	3.472
C-O	methoxy radical, C[O] + [CH2]N=CC1CCC1	3.281
C-N	[CH2]OC + [N]=CC1CCC1	3.189

### COCN=CCC(C)=O

bond	radicals formed	bond dissociation enthalpy (eV)
C-H	[CH2]OCN=CCC(C)=O + hydrogen atom, [H]	4.215
C-H	COCN=[C]CC(C)=O + hydrogen atom, [H]	4.185
C-H	[CH2]C(=O)CC=NCOC + hydrogen atom, [H]	4.184
C-C	COCN=CC[C]=O + methyl radical, [CH3]	3.688
C-H	COCN=C[CH]C(C)=O + hydrogen atom, [H]	3.685
C-C	[CH]=NCOC + [CH2]C(C)=O	3.643
C-O	methyl radical, [CH3] + CC(=O)CC=NC[O]	3.558
C-H	CO[CH]N=CCC(C)=O + hydrogen atom, [H]	3.452
C-O	methoxy radical, C[O] + [CH2]N=CCC(C)=O	3.271
C-N	[CH2]OC + CC(=O)CC=[N]	3.208
C-C	[CH2]C=NCOC + acetyl radical, C[C]=O	3.093

### CS(=O)(=O)C=NCF

bond	radicals formed	bond dissociation enthalpy (eV)
C-H	[CH2]S(=O)(=O)C=NCF + hydrogen atom, [H]	4.558
C-F	[CH2]N=CS(C)(=O)=O + fluorine atom, [F]	4.488
C-H	CS(=O)(=O)[C]=NCF + hydrogen atom, [H]	4.352
C-H	CS(=O)(=O)C=N[CH]F + hydrogen atom, [H]	3.676
C-N	CS(=O)(=O)C=[N] + [CH2]F	3.496
C-S	methyl radical, [CH3] + O=[S](=O)C=NCF	3.211
C-S	C[S](=O)=O + [CH]=NCF	2.943

### CS(=O)(=O)CN=CCO

bond	radicals formed	bond dissociation enthalpy (eV)
O-H	CS(=O)(=O)CN=CC[O] + hydrogen atom, [H]	4.700
C-H	[CH2]S(=O)(=O)CN=CCO + hydrogen atom, [H]	4.544
C-H	CS(=O)(=O)CN=[C]CO + hydrogen atom, [H]	4.358
C-H	CS(=O)(=O)[CH]N=CCO + hydrogen atom, [H]	4.020
C-C	[CH]=NCS(C)(=O)=O + [CH2]O	3.955
C-O	[CH2]C=NCS(C)(=O)=O + hydroxyl radical, [OH]	3.642
C-N	[CH2]S(C)(=O)=O + [N]=CCO	3.483
C-H	CS(=O)(=O)CN=C[CH]O + hydrogen atom, [H]	3.385
C-S	methyl radical, [CH3] + O=[S](=O)CN=CCO	3.137
C-S	C[S](=O)=O + [CH2]N=CCO	2.602

### CS(=O)(=O)CN=CN

bond	radicals formed	bond dissociation enthalpy (eV)
C-H	[CH2]S(=O)(=O)CN=CN + hydrogen atom, [H]	4.534
C-N	[CH]=NCS(C)(=O)=O + amino radical, [NH2]	4.455
C-H	CS(=O)(=O)CN=[C]N + hydrogen atom, [H]	4.409
N-H	CS(=O)(=O)CN=C[NH] + hydrogen atom, [H]	4.409
C-H	CS(=O)(=O)[CH]N=CN + hydrogen atom, [H]	3.919
C-N	[CH2]S(C)(=O)=O + [N]=CN	3.696
C-S	methyl radical, [CH3] + NC=NC[S](=O)=O	3.114
C-S	C[S](=O)=O + [CH2]N=CN	2.712